# Enthalpies of isomers of C11H9F3O2 (computed, isolated molecules, 298.15 K, machine-learned potential, ±0.7 kcal/mol)

isomer: relative enthalpy (kcal/mol)
CC(=O)CC(=O)c1ccc(C(F)(F)F)cc1: 0.0
O=C(/C=C/c1ccccc1)OCC(F)(F)F: 4.3
C=CC(=O)OCc1ccc(C(F)(F)F)cc1: 7.9
O=CC/C(O)=C/c1ccc(C(F)(F)F)cc1: 13.6
O=C(/C=C/c1ccc(F)cc1)OCC(F)F: 15.3
O=C(/C=C\[C@@H](O)C(F)(F)F)c1ccccc1: 15.4
O=C(/C=C/CO)c1ccc(C(F)(F)F)cc1: 17.7
O=C[C@@H](O)/C=C/c1ccc(C(F)(F)F)cc1: 19.3
O=C(C[C@@H]1CO1)c1ccc(C(F)(F)F)cc1: 29.4
O=C[C@@H](/C=C\Oc1ccccc1)C(F)(F)F: 29.4
FC(F)(F)O/C=C\C=C/Oc1ccccc1: 34.0
FC(F)(F)OC=C=CCOc1ccccc1: 56.6